Computed tautomeric equilibria (isolated molecules, 298.15 K, from a machine-learned potential, ±2 kJ/mol):

tautomer A	tautomer B	ΔH (A to B) (kJ/mol)	ΔG (A to B) (kJ/mol)
CSCC(=O)OCS(C)(=O)=O	CSC=C(O)OCS(C)(=O)=O	102	101